Proton affinities (computed, isolated molecules, 298.15 K, ±0.02 eV)

CC(=O)NCC(=O)CF

ion formed: atom, proton affinity (eV)
- CC(=[OH+])NCC(=O)CF: O, 9.226

CC(=O)NCC(=O)CS

- CC(=[OH+])NCC(=O)CS: O, 9.300

CC(=O)OCC(=O)CO

- CC(=[OH+])OCC(=O)CO: O, 8.673
- CC(=O)OCC(=O)C[OH2+]: O, 8.250
- CC(=O)[OH+]CC(=O)CO: O, 8.061

CC(C)(C)CC(=O)CS

- CC(C)(C)CC(=[OH+])CS: O, 8.825

CC(C)CC(=O)CCN

- CC(C)CC(=O)CC[NH3+]: N, 9.824

CC(C)CC(=O)CN

- CC(C)CC(=O)C[NH3+]: N, 9.510

CC(C)CC(=O)COO

- CC(C)CC(=[OH+])COO: O, 8.682

CC(C)CC(=O)CS

- CC(C)CC(=[OH+])CS: O, 8.651

CCC(=O)CB(O)O

- CCC(=[OH+])CB(O)O: O, 8.891
- CCC(=O)CB(O)[OH2+]: O, 7.806

CCC(=O)CC#N

- CCC(=O)CC#[NH+]: N, 8.200
- CCC(=[OH+])CC#N: O, 8.040

CCC(=O)CC(=O)OC

- CCC(=O)CC(=[OH+])OC: O, 9.135
- CCC(=[OH+])CC(=O)OC: O, 9.083

CCC(=O)CC(C)C

- CCC(=[OH+])CC(C)C: O, 8.731